**Geometry and vibrations (calculated, gas phase, Å, at the energy minimum)**

C/N=C(/C)CC1CCC1, C8H15N

24
C/N=C(/C)CC1CCC1 C8H15N
H 0.16 1.63 0.81
H -2.56 1.01 -0.12
H 0.14 0.33 -1.36
H 0.70 -1.40 2.72
H 2.13 -1.98 1.83
H -2.01 -0.53 -2.71
H -0.67 -2.01 -1.19
C -1.26 -1.20 -0.77
H 0.49 -2.17 1.16
H -1.91 1.72 -1.60
C -0.60 0.18 -0.57
H -0.74 0.31 1.55
H 2.41 2.33 0.83
H 1.92 1.66 -0.73
N 2.45 0.23 0.76
C 1.15 -1.52 1.73
H -3.35 -0.85 -1.59
H 3.61 1.62 -0.24
C -2.31 -0.52 -1.66
C 1.28 -0.18 1.06
C -1.94 0.82 -0.99
C 2.59 1.52 0.12
H -1.71 -1.54 0.17
C -0.01 0.55 0.78

Harmonic vibrations (cm^-1): 53, 70, 81, 129, 165, 174, 272, 289, 312, 404, 422, 527, 569, 653, 768, 793, 821, 886, 914, 938, 959, 973, 988, 1023, 1037, 1094, 1104, 1124, 1135, 1175, 1198, 1215, 1257, 1259, 1261, 1274, 1283, 1309, 1334, 1387, 1408, 1434, 1481, 1483, 1484, 1490, 1492, 1504, 1518, 1522, 1716, 3016, 3031, 3035, 3045, 3049, 3056, 3070, 3078, 3086, 3096, 3113, 3115, 3130, 3133, 3152
Zero-point energy: 570.4 kJ/mol
Entropy at 298.15 K (vibrations below 60 cm^-1 counted as 60): 418.7 J/(mol K)
Rotational constants (GHz): 2.773, 0.967, 0.805

COC(=O)[C@@H]1CC[C@@H]1c1ccc(Cl)cc1, C12H13ClO2

28
COC(=O)[C@@H]1CC[C@@H]1c1ccc(Cl)cc1 C12H13ClO2
H 0.47 2.76 -0.79
H 3.41 -0.62 -0.49
C 0.21 2.25 0.12
Cl -1.76 3.08 3.48
H 2.43 -1.43 -2.65
C 0.56 -0.81 -1.72
O -0.43 -2.41 -0.21
C 2.36 -0.91 -0.52
C 1.84 -1.66 -1.76
C 1.34 0.21 -0.80
O -1.71 -0.82 -1.14
H 1.71 -2.73 -1.68
C 0.61 0.92 0.30
H -2.58 -1.14 0.71
C -0.55 -1.46 -0.95
C -0.46 0.94 2.47
H 1.78 0.95 -1.47
C -0.51 2.92 1.10
H 2.12 -1.46 0.39
H -0.81 3.95 0.95
H -2.97 -2.35 -0.52
H -0.73 0.44 3.39
H 0.55 -0.75 1.66
H -3.66 -0.70 -0.64
C 0.27 0.28 1.49
C -2.80 -1.29 -0.34
C -0.85 2.25 2.27
H 0.17 -0.40 -2.64

Harmonic vibrations (cm^-1): 29, 48, 71, 76, 112, 153, 169, 181, 229, 250, 274, 322, 344, 395, 415, 418, 488, 530, 583, 643, 666, 718, 725, 766, 786, 841, 846, 859, 889, 926, 956, 962, 983, 985, 1014, 1034, 1060, 1083, 1106, 1121, 1129, 1185, 1196, 1202, 1211, 1230, 1236, 1244, 1261, 1271, 1282, 1308, 1327, 1374, 1406, 1443, 1478, 1480, 1496, 1500, 1506, 1534, 1618, 1646, 1780, 3062, 3067, 3080, 3083, 3115, 3137, 3145, 3151, 3176, 3180, 3196, 3211, 3212
Zero-point energy: 593.4 kJ/mol
Entropy at 298.15 K (vibrations below 60 cm^-1 counted as 60): 496.0 J/(mol K)
Rotational constants (GHz): 0.979, 0.327, 0.283

COC(=O)[C@@H]1CC[C@H]1c1ccc(Cl)cc1, C12H13ClO2

28
COC(=O)[C@@H]1CC[C@H]1c1ccc(Cl)cc1 C12H13ClO2
H 4.12 1.13 -1.26
C -0.18 0.29 3.26
C 3.69 0.85 -2.21
C 0.35 -0.26 -1.19
C 1.54 0.64 -1.32
H -2.97 -1.64 3.29
C -1.04 -0.00 1.01
H -0.53 0.44 -3.07
H 3.43 1.75 -2.76
O 2.52 0.04 -2.01
C -0.10 0.54 1.90
C -0.54 -0.46 -2.45
C -2.07 -0.78 1.53
C -2.17 -1.03 2.89
H 0.55 0.70 3.95
O 1.62 1.76 -0.88
H -1.99 -1.48 -1.18
H 0.66 -1.23 -0.79
Cl -1.32 -0.82 5.45
H 0.70 1.16 1.51
H -0.35 -1.33 -3.06
H -0.95 1.35 -0.63
C -1.76 -0.46 -1.50
H -2.81 -1.20 0.86
C -1.22 -0.50 3.75
H 4.37 0.24 -2.79
C -0.90 0.27 -0.45
H -2.67 0.02 -1.84

Harmonic vibrations (cm^-1): 17, 28, 59, 69, 134, 144, 154, 161, 192, 269, 292, 297, 329, 354, 415, 446, 488, 520, 539, 640, 667, 707, 732, 760, 803, 833, 843, 852, 915, 938, 960, 965, 992, 995, 1034, 1036, 1073, 1088, 1116, 1121, 1130, 1185, 1198, 1213, 1218, 1225, 1240, 1248, 1251, 1270, 1280, 1310, 1328, 1367, 1412, 1434, 1480, 1490, 1497, 1508, 1510, 1533, 1617, 1648, 1784, 3056, 3066, 3067, 3072, 3083, 3129, 3146, 3148, 3180, 3180, 3188, 3210, 3211
Zero-point energy: 592.7 kJ/mol
Entropy at 298.15 K (vibrations below 60 cm^-1 counted as 60): 502.9 J/(mol K)
Rotational constants (GHz): 1.098, 0.242, 0.208

COc1ccc(COC(=O)/C=C/S)cc1, C11H12O3S

27
COc1ccc(COC(=O)/C=C/S)cc1 C11H12O3S
C 1.31 -0.87 -1.59
H -1.26 -1.22 -2.37
H 1.20 -1.35 -2.55
H 2.29 5.32 -2.10
C 2.80 3.57 -0.67
H 2.23 -1.21 -1.11
H -3.25 -1.59 -0.94
S 2.98 5.28 -0.95
H -2.55 -2.63 3.30
C -2.27 -1.47 -0.50
C -1.15 -1.26 -1.29
H 3.27 3.24 0.25
H -0.76 -1.43 2.54
O -3.29 -1.74 1.58
O 2.63 0.83 -0.01
H 1.21 -1.04 1.12
C -2.13 -1.53 0.89
C -0.88 -1.38 1.47
C 0.23 -1.17 0.66
H 1.67 2.95 -2.36
H -4.19 -1.97 3.35
H -2.80 -0.87 3.40
O 1.46 0.53 -1.92
C 2.17 2.68 -1.44
C -3.18 -1.80 2.99
C 0.12 -1.11 -0.72
C 2.13 1.27 -1.02

Harmonic vibrations (cm^-1): 21, 27, 62, 75, 104, 122, 144, 182, 213, 240, 263, 296, 310, 334, 360, 385, 424, 437, 492, 527, 587, 646, 710, 716, 729, 775, 808, 829, 840, 850, 864, 905, 962, 979, 981, 996, 1001, 1033, 1039, 1082, 1131, 1183, 1192, 1198, 1214, 1249, 1282, 1284, 1300, 1333, 1339, 1361, 1409, 1458, 1480, 1496, 1507, 1518, 1558, 1631, 1650, 1664, 1765, 2701, 3023, 3089, 3092, 3149, 3159, 3176, 3182, 3196, 3203, 3207, 3223
Zero-point energy: 550.0 kJ/mol
Entropy at 298.15 K (vibrations below 60 cm^-1 counted as 60): 515.8 J/(mol K)
Rotational constants (GHz): 1.038, 0.194, 0.180

C=CCCCCCC(C)C, C10H20

30
C=CCCCCCC(C)C C10H20
H 3.96 -2.11 1.20
H -1.73 -0.43 -0.11
H 3.10 -0.59 0.96
H -1.38 1.74 1.07
H 1.06 -4.39 0.72
H 3.41 -1.65 -0.41
H -3.02 5.59 -0.95
C 0.69 -1.76 0.06
H 2.77 -4.30 1.13
H 1.21 0.34 0.20
C -0.86 0.20 -0.34
C -2.77 4.59 -1.27
H 1.57 -2.28 1.93
H -2.25 2.09 -1.84
C 3.15 -1.63 0.65
H 2.25 -3.96 -0.52
H -3.02 3.76 0.63
H -0.35 2.29 -0.23
H 0.94 -1.82 -1.00
H -2.53 4.44 -2.31
H -0.20 -2.37 0.21
C -1.20 1.65 -0.00
C 1.99 -3.84 0.54
H 0.17 -0.24 1.49
C -2.77 3.57 -0.41
C 0.35 -0.31 0.42
C 1.83 -2.36 0.87
H -0.69 0.11 -1.41
H -3.27 1.51 -0.54
C -2.43 2.16 -0.76

Harmonic vibrations (cm^-1): 35, 39, 62, 90, 102, 140, 149, 189, 230, 233, 260, 313, 375, 404, 433, 464, 493, 652, 735, 756, 820, 844, 924, 929, 932, 946, 966, 977, 1015, 1024, 1037, 1062, 1074, 1086, 1093, 1163, 1204, 1205, 1223, 1243, 1275, 1296, 1315, 1322, 1336, 1339, 1343, 1373, 1379, 1402, 1407, 1413, 1422, 1459, 1483, 1487, 1490, 1496, 1500, 1503, 1511, 1515, 1518, 1694, 3000, 3008, 3009, 3014, 3017, 3024, 3025, 3028, 3039, 3042, 3056, 3071, 3081, 3096, 3101, 3108, 3117, 3136, 3144, 3234
Zero-point energy: 733.0 kJ/mol
Entropy at 298.15 K (vibrations below 60 cm^-1 counted as 60): 476.3 J/(mol K)
Rotational constants (GHz): 4.768, 0.326, 0.315